## Conformers, calculated (gas phase, atoms numbered as in the SMILES, hydrogens last, machine-learned potential, ±0.4 kJ/mol)

### CC[C@@H]1[C@@H](N(C)C)CO[C@@H]2OCCC[C@@]21CC(F)(F)F

| conformer | shape | relative energy (kJ/mol) |
| --- | --- | --- |
| 1 | C1-C2-C3-C4 38°; C3-C4-N5-C6 70°; C14-C15-C16-C17 -167°; C15-C16-C17-F18 -50°; C2 on C3 equatorial; N5 on C4 equatorial; O11 on C10 equatorial; C14 on C15 axial; C16 on C15 equatorial; O9 on C10 axial; C16 on C15 axial; C3 on C15 equatorial | 0.00 |
| 2 | C1-C2-C3-C4 -96°; C3-C4-N5-C6 75°; C14-C15-C16-C17 -60°; C15-C16-C17-F18 49°; C2 on C3 equatorial; N5 on C4 equatorial; O11 on C10 equatorial; C14 on C15 axial; C16 on C15 equatorial; O9 on C10 axial; C16 on C15 axial; C3 on C15 equatorial | 5.46 |
| 3 | C1-C2-C3-C4 -177°; C3-C4-N5-C6 -98°; C14-C15-C16-C17 -174°; C15-C16-C17-F18 65°; C2 on C3 equatorial; N5 on C4 equatorial; O11 on C10 equatorial; C14 on C15 axial; C16 on C15 equatorial; O9 on C10 axial; C16 on C15 axial; C3 on C15 equatorial | 13.80 |
| 4 | C1-C2-C3-C4 -65°; C3-C4-N5-C6 155°; C14-C15-C16-C17 78°; C15-C16-C17-F18 -167°; C2 on C3 axial; N5 on C4 axial; O11 on C10 axial; C14 on C15 equatorial; C16 on C15 axial; O9 on C10 equatorial; C16 on C15 equatorial; C3 on C15 axial | 17.16 |

### CC[C@@H]1[C@@H](N(C)C)CO[C@@H]2OCCC[C@]21CC(F)(F)F

| conformer | shape | relative energy (kJ/mol) |
| --- | --- | --- |
| 1 | C1-C2-C3-C4 -99°; C3-C4-N5-C6 75°; C14-C15-C16-C17 64°; C15-C16-C17-F18 -48°; C2 on C3 equatorial; N5 on C4 equatorial; O11 on C10 equatorial; C14 on C15 equatorial; C16 on C15 axial; O9 on C10 equatorial; C16 on C15 axial; C3 on C15 equatorial | 0.00 |
| 2 | C1-C2-C3-C4 40°; C3-C4-N5-C6 69°; C14-C15-C16-C17 33°; C15-C16-C17-F18 42°; C2 on C3 equatorial; N5 on C4 equatorial; O11 on C10 equatorial; C14 on C15 equatorial; C16 on C15 axial; O9 on C10 equatorial; C16 on C15 axial; C3 on C15 equatorial | 8.19 |
| 3 | C1-C2-C3-C4 -163°; C3-C4-N5-C6 -165°; C14-C15-C16-C17 34°; C15-C16-C17-F18 -73°; C2 on C3 equatorial; N5 on C4 equatorial; O11 on C10 equatorial; C14 on C15 equatorial; C16 on C15 axial; O9 on C10 equatorial; C16 on C15 axial; C3 on C15 equatorial | 9.16 |
| 4 | C1-C2-C3-C4 -179°; C3-C4-N5-C6 -161°; C14-C15-C16-C17 -19°; C15-C16-C17-F18 172°; C2 on C3 equatorial; N5 on C4 equatorial; O11 on C10 equatorial; C14 on C15 equatorial; C16 on C15 axial; O9 on C10 equatorial; C16 on C15 axial; C3 on C15 equatorial | 19.38 |
| 5 | C1-C2-C3-C4 39°; C3-C4-N5-C6 -162°; C14-C15-C16-C17 -159°; C15-C16-C17-F18 68°; C2 on C3 equatorial; N5 on C4 equatorial; O11 on C10 equatorial; C14 on C15 equatorial; C16 on C15 axial; O9 on C10 equatorial; C16 on C15 axial; C3 on C15 equatorial | 22.31 |

### CC[C@@H]1[C@@H](N(C)C)CO[C@H]2OCCC[C@@]21CC(F)(F)F

| conformer | shape | relative energy (kJ/mol) |
| --- | --- | --- |
| 1 | C1-C2-C3-C4 -60°; C3-C4-N5-C6 159°; C14-C15-C16-C17 -54°; C15-C16-C17-F18 67°; C2 on C3 axial; N5 on C4 axial; O11 on C10 equatorial; C14 on C15 equatorial; C16 on C15 axial; O9 on C10 equatorial; C16 on C15 axial; C3 on C15 equatorial | 0.00 |
| 2 | C1-C2-C3-C4 60°; C3-C4-N5-C6 160°; C14-C15-C16-C17 -51°; C15-C16-C17-F18 -173°; C2 on C3 axial; N5 on C4 axial; O11 on C10 equatorial; C14 on C15 equatorial; C16 on C15 axial; O9 on C10 equatorial; C16 on C15 axial; C3 on C15 equatorial | 8.31 |
| 3 | C1-C2-C3-C4 46°; C3-C4-N5-C6 -159°; C14-C15-C16-C17 -51°; C15-C16-C17-F18 -45° | 19.52 |
| 4 | C1-C2-C3-C4 60°; C3-C4-N5-C6 -62°; C14-C15-C16-C17 -53°; C15-C16-C17-F18 -170° | 22.95 |
| 5 | C1-C2-C3-C4 -85°; C3-C4-N5-C6 -162°; C14-C15-C16-C17 -63°; C15-C16-C17-F18 -59° | 23.64 |

### CC[C@@H]1[C@@H](N(C)C)CO[C@H]2OCCC[C@]21CC(F)(F)F

| conformer | shape | relative energy (kJ/mol) |
| --- | --- | --- |
| 1 | C1-C2-C3-C4 62°; C3-C4-N5-C6 -79°; C14-C15-C16-C17 50°; C15-C16-C17-F18 45°; C2 on C3 axial; N5 on C4 axial; O11 on C10 equatorial; C14 on C15 axial; C16 on C15 equatorial; O9 on C10 axial; C16 on C15 axial; C3 on C15 equatorial | 0.00 |
| 2 | C1-C2-C3-C4 38°; C3-C4-N5-C6 -163°; C14-C15-C16-C17 -64°; C15-C16-C17-F18 173° | 9.49 |
| 3 | C1-C2-C3-C4 -75°; C3-C4-N5-C6 88°; C14-C15-C16-C17 57°; C15-C16-C17-F18 46°; C2 on C3 axial; N5 on C4 axial; O11 on C10 equatorial; C14 on C15 axial; C16 on C15 equatorial; O9 on C10 axial; C16 on C15 axial; C3 on C15 equatorial | 12.75 |
| 4 | C1-C2-C3-C4 -98°; C3-C4-N5-C6 77°; C14-C15-C16-C17 75°; C15-C16-C17-F18 -170° | 13.16 |
| 5 | C1-C2-C3-C4 -87°; C3-C4-N5-C6 -160°; C14-C15-C16-C17 -162°; C15-C16-C17-F18 179° | 16.64 |

### FCc1ccc(C2CCC2)[nH]1

| conformer | shape | relative energy (kJ/mol) |
| --- | --- | --- |
| 1 | F1-C2-C3-C4 -115°; C5-C6-C7-C8 -7° | 0.00 |
| 2 | F1-C2-C3-C4 -114°; C5-C6-C7-C8 10° | 3.03 |
| 3 | F1-C2-C3-C4 -114°; C5-C6-C7-C8 127° | 5.41 |
| 4 | F1-C2-C3-C4 180°; C5-C6-C7-C8 127° | 6.56 |
| 5 | F1-C2-C3-C4 179°; C5-C6-C7-C8 53° | 8.82 |

### CC(C)(C)N[C@@H](C(=O)O)c1ccc(N)cc1

| conformer | shape | relative energy (kJ/mol) |
| --- | --- | --- |
| 1 | C1-C2-N5-C6 -58°; C2-N5-C6-C7 99°; N5-C6-C7-O8 -162°; C6-C7-O9-H28 -7°; N5-C6-C10-C11 112°; hydrogen bond O9-H···N5 1.89 Å | 0.00 |
| 2 | C1-C2-N5-C6 -176°; C2-N5-C6-C7 99°; N5-C6-C7-O8 -162°; C6-C7-O9-H28 -7°; N5-C6-C10-C11 118°; hydrogen bond O9-H···N5 1.89 Å | 1.23 |
| 3 | C1-C2-N5-C6 -170°; C2-N5-C6-C7 89°; N5-C6-C7-O8 28°; C6-C7-O9-H28 -176°; N5-C6-C10-C11 -14° | 8.19 |
| 4 | C1-C2-N5-C6 74°; C2-N5-C6-C7 84°; N5-C6-C7-O8 29°; C6-C7-O9-H28 -176°; N5-C6-C10-C11 111° | 9.45 |